# Tautomeric equilibria (computed, gas phase, 298.15 K, from a machine-learned potential, ±1.9 kJ/mol)

{"tautomer_a": "CCC(N)C(=O)OCC=O", "tautomer_b": "CCC(N)C(=O)OC=CO", "delta_h_a_to_b_kj_per_mol": 35, "delta_g_a_to_b_kj_per_mol": 37}
{"tautomer_a": "CCC(N)C(=O)OCC=O", "tautomer_b": "CCC(N)=C(O)OC=CO", "delta_h_a_to_b_kj_per_mol": 124, "delta_g_a_to_b_kj_per_mol": 125}
{"tautomer_a": "CCC(N)C(=O)OCC=O", "tautomer_b": "CC=C(N)C(O)OC=CO", "delta_h_a_to_b_kj_per_mol": 109, "delta_g_a_to_b_kj_per_mol": 107}
{"tautomer_a": "CCC(N)C(=O)OCC=O", "tautomer_b": "CCC(=N)C(O)OC=CO", "delta_h_a_to_b_kj_per_mol": 96, "delta_g_a_to_b_kj_per_mol": 98}
{"tautomer_a": "CSc1nonc1NO", "tautomer_b": "CSc1no[nH]c1=NO", "delta_h_a_to_b_kj_per_mol": 46, "delta_g_a_to_b_kj_per_mol": 47}
{"tautomer_a": "CSc1nonc1NO", "tautomer_b": "CSC1=C(N=O)NON1", "delta_h_a_to_b_kj_per_mol": 208, "delta_g_a_to_b_kj_per_mol": 206}
{"tautomer_a": "CS(=O)(=O)C1CCN(S(C)(=O)=O)C(=O)C1", "tautomer_b": "CS(=O)(=O)C1C=C(O)N(S(C)(=O)=O)CC1", "delta_h_a_to_b_kj_per_mol": 57, "delta_g_a_to_b_kj_per_mol": 58}
{"tautomer_a": "CC(Cc1ccccc1)OC(=O)CC(F)(F)F", "tautomer_b": "CC(Cc1ccccc1)OC(O)=CC(F)(F)F", "delta_h_a_to_b_kj_per_mol": 96, "delta_g_a_to_b_kj_per_mol": 97}
{"tautomer_a": "N#CC(C=O)CC=O", "tautomer_b": "N#CC(=CO)CC=O", "delta_h_a_to_b_kj_per_mol": 6, "delta_g_a_to_b_kj_per_mol": 10}
{"tautomer_a": "N#CC(C=O)CC=O", "tautomer_b": "N#CC(C=O)C=CO", "delta_h_a_to_b_kj_per_mol": 32, "delta_g_a_to_b_kj_per_mol": 35}
{"tautomer_a": "N#CC(C=O)CC=O", "tautomer_b": "N#CC(C=CO)=CO", "delta_h_a_to_b_kj_per_mol": 30, "delta_g_a_to_b_kj_per_mol": 33}